Tautomeric equilibria, calculated (isolated molecules, 298.15 K, machine-learned potential, ±1.5 kJ/mol)

tautomer A: tautomer B, ΔH (A to B) (kJ/mol), ΔG (A to B) (kJ/mol), B at equilibrium (%)
N=C(O)COCC=O: NC(=O)COCC=O, -52, -48, >99
NC(=O)COC=CO: NC(=O)COCC=O, -22, -20, >99
N=C(O)COC=CO: NC(=O)COCC=O, -72, -72, >99
NC(O)=COCC=O: NC(=O)COCC=O, -92, -93, >99
NC(O)=COCS: NC(=O)COCS, -97, -98, >99
N=C(O)COCS: NC(=O)COCS, -50, -52, >99
N=C(O)COC[N+](=O)[O-]: NC(=O)COC[N+](=O)[O-], -51, -53, >99
NC(O)=COC[N+](=O)[O-]: NC(=O)COC[N+](=O)[O-], -97, -100, >99
N=C(O)COC=[N+]([O-])O: NC(=O)COC[N+](=O)[O-], -112, -112, >99
NC(=O)COC=[N+]([O-])O: NC(=O)COC[N+](=O)[O-], -52, -54, >99
NCCOC=C(O)O: NCCOCC(=O)O, -108, -102, >99